Torsional energies (computed, gas phase, the rest relaxed at each angle, atoms numbered as in the SMILES, hydrogens last, ±0.1 kcal/mol)

CC(C)(C)[C@@H]1CCC1=O:

C1-C2-C5-C6 angle (degrees): energy (kcal/mol)
0: 5.4
30: 2.3
60: 0.0
90: 2.9
120: 5.5
150: 2.4
180: 0.0
210: 2.9
240: 5.5
270: 2.3
300: 0.0
330: 3.0

C[Si](C)(C)[C@@H]1CC(=O)OC1=O:

C1-Si2-C5-C6 angle (degrees): energy (kcal/mol)
0: 2.5
30: 1.2
60: 0.0
90: 1.3
120: 2.5
150: 1.3
180: 0.0
210: 1.3
240: 2.5
270: 1.3
300: 0.0
330: 1.3